# Calculated geometry of O=C(Cc1ccncc1)C1CC1, C10H11NO (gas phase, Å, at the energy minimum)

Rotational constants (GHz): 1.914, 0.546, 0.528

23
C10H11NO
C 0.67 -0.18 -1.90
H -1.00 0.04 1.53
H 0.38 2.76 1.11
C -0.39 2.18 1.59
H -2.45 -2.26 -2.45
C -0.85 -1.81 -1.09
H 0.18 0.57 -3.85
H 2.13 -1.43 0.17
C -0.06 1.55 2.89
H 0.66 -1.89 1.05
H 1.55 0.44 -1.79
C 1.14 0.20 1.08
C -1.56 -1.67 -2.28
C -0.15 0.69 1.64
H -1.41 2.50 1.41
N -1.20 -0.84 -3.26
C -0.10 -0.11 -3.05
C 1.11 -1.14 0.38
H 0.93 1.70 3.27
O 2.16 0.86 1.15
C 0.30 -1.05 -0.88
H -0.85 1.42 3.62
H -1.19 -2.51 -0.34